Geometry and vibrations (calculated, gas phase, Å, at the energy minimum)

C1N[C@@H]2O[C@@H](Sc3nnn[nH]3)CC[C@H]2CS1, C8H13N5OS2

Frequencies (harmonic, cm-1): 29, 61, 67, 88, 139, 158, 210, 256, 264, 283, 310, 334, 348, 366, 411, 444, 471, 522, 534, 577, 612, 641, 689, 725, 751, 757, 776, 808, 864, 885, 889, 934, 944, 992, 1008, 1040, 1048, 1068, 1078, 1084, 1088, 1105, 1129, 1135, 1160, 1186, 1216, 1239, 1248, 1270, 1281, 1283, 1311, 1323, 1345, 1351, 1371, 1380, 1389, 1399, 1410, 1424, 1470, 1481, 1486, 1488, 1502, 1510, 2915, 2973, 3029, 3030, 3050, 3055, 3088, 3098, 3103, 3106, 3123, 3498, 3606
Zero-point energy: 604.8 kJ/mol
Entropy at 298.15 K (vibrations below 60 cm^-1 counted as 60): 494.7 J/(mol K)
Rotational constants (GHz): 0.872, 0.256, 0.216

29
C1N[C@@H]2O[C@@H](Sc3nnn[nH]3)CC[C@H]2CS1 C8H13N5OS2
C 2.5768 0.8859 1.4732
N 1.8551 -0.2748 0.9729
C 0.7183 0.1075 0.1720
O 0.0294 -1.1124 -0.0975
C -1.1310 -0.9743 -0.8874
S -2.5016 -0.1022 -0.0270
C -2.7163 -1.2032 1.3003
N -3.7972 -1.2885 2.0454
N -3.5219 -2.2465 2.9745
N -2.3419 -2.7336 2.8110
N -1.8101 -2.0827 1.7588
C -0.8483 -0.2571 -2.1988
C -0.1025 1.0505 -1.9639
C 1.1407 0.7951 -1.1171
C 1.8881 2.0859 -0.8120
S 3.3918 1.7816 0.1399
H 3.3598 0.5521 2.1493
H 1.9279 1.5909 2.0083
H 1.5272 -0.8238 1.7601
H 0.0270 0.7751 0.7162
H -1.4754 -1.9914 -1.0632
H -0.8690 -2.2385 1.4324
H -0.2281 -0.9257 -2.7983
H -1.7831 -0.0994 -2.7362
H 0.1804 1.4947 -2.9186
H -0.7503 1.7709 -1.4562
H 1.8132 0.1086 -1.6377
H 2.1959 2.5748 -1.7357
H 1.2450 2.7804 -0.2651

C1N[C@@H]2O[C@H](Sc3nnn[nH]3)CC[C@H]2CS1, C8H13N5OS2

Frequencies (harmonic, cm-1): 34, 46, 70, 109, 148, 173, 196, 230, 252, 284, 300, 342, 344, 364, 409, 442, 474, 498, 533, 552, 622, 659, 699, 731, 758, 773, 788, 812, 871, 882, 896, 949, 966, 993, 1010, 1049, 1056, 1071, 1082, 1091, 1092, 1120, 1130, 1134, 1164, 1187, 1214, 1238, 1246, 1271, 1275, 1287, 1307, 1315, 1334, 1342, 1351, 1377, 1390, 1395, 1408, 1418, 1471, 1478, 1486, 1488, 1500, 1506, 2868, 2973, 3000, 3019, 3028, 3051, 3052, 3086, 3104, 3110, 3122, 3501, 3601
Zero-point energy: 604.1 kJ/mol
Entropy at 298.15 K (vibrations below 60 cm^-1 counted as 60): 493.3 J/(mol K)
Rotational constants (GHz): 0.875, 0.244, 0.226

29
C1N[C@@H]2O[C@H](Sc3nnn[nH]3)CC[C@H]2CS1 C8H13N5OS2
C 0.7650 2.7349 1.7685
N 0.1098 2.1594 0.6036
C 0.7060 0.9104 0.2050
O 0.0610 0.5788 -1.0165
C 0.5484 -0.6221 -1.5948
S -0.2604 -0.8402 -3.1962
C -1.9172 -0.9518 -2.6705
N -2.8277 -1.7518 -3.1838
N -3.9835 -1.4548 -2.5287
N -3.7965 -0.5304 -1.6482
N -2.5032 -0.1862 -1.7341
C 0.3792 -1.8016 -0.6524
C 1.0332 -1.4918 0.6916
C 0.5031 -0.1759 1.2505
C 1.1850 0.2079 2.5560
S 0.5033 1.7332 3.2422
H 1.8461 2.8586 1.6259
H 0.3281 3.7085 1.9753
H 0.1789 2.8050 -0.1758
H 1.7917 1.0045 0.0024
H 1.6061 -0.5008 -1.8606
H -2.0730 0.5066 -1.1394
H -0.6861 -1.9952 -0.5114
H 0.8176 -2.6862 -1.1127
H 0.8437 -2.3017 1.3967
H 2.1189 -1.4234 0.5681
H -0.5736 -0.2519 1.4237
H 1.0344 -0.5651 3.3088
H 2.2619 0.3232 2.4069

COC(=O)c1nc(S(C)(=O)=O)ncc1C(=O)O, C8H8N2O6S

Frequencies (harmonic, cm-1): 19, 22, 55, 69, 93, 112, 122, 150, 172, 193, 216, 236, 248, 274, 299, 312, 342, 352, 353, 456, 456, 501, 529, 566, 600, 676, 693, 701, 768, 781, 789, 816, 838, 894, 977, 980, 997, 1013, 1090, 1177, 1181, 1184, 1205, 1222, 1236, 1267, 1315, 1356, 1382, 1392, 1409, 1454, 1458, 1462, 1486, 1497, 1506, 1600, 1612, 1811, 1813, 3069, 3072, 3159, 3173, 3192, 3196, 3209, 3772
Zero-point energy: 452.4 kJ/mol
Entropy at 298.15 K (vibrations below 60 cm^-1 counted as 60): 547.6 J/(mol K)
Rotational constants (GHz): 0.714, 0.278, 0.219

25
COC(=O)c1nc(S(C)(=O)=O)ncc1C(=O)O C8H8N2O6S
C -0.3225 -3.0399 -2.3384
O -0.4829 -2.0909 -1.2709
C -0.0080 -0.8823 -1.5445
O 0.5969 -0.5600 -2.5288
C -0.2682 0.0684 -0.4054
N 0.7298 0.1875 0.4736
C 0.5292 1.0591 1.4519
S 1.8325 1.2379 2.6828
C 3.1554 0.2862 2.0171
O 1.3570 0.6007 3.8715
O 2.2149 2.6140 2.6934
N -0.5297 1.8253 1.6738
C -1.5162 1.6949 0.7913
C -1.4373 0.8156 -0.2882
C -2.5337 0.6626 -1.2755
O -2.5065 -0.1024 -2.2027
O -3.5677 1.4785 -1.0150
H 0.7307 -3.1648 -2.5726
H -0.8545 -2.6881 -3.2179
H -0.7501 -3.9634 -1.9687
H 3.9560 0.3973 2.7455
H 3.4482 0.6965 1.0563
H 2.8500 -0.7505 1.9289
H -2.3960 2.3040 0.9430
H -4.2275 1.3137 -1.7007

C[C@@H]1CC[C@@](Cl)(C=O)[C@@](C(=O)[N+](=O)[O-])(N(C)C)O1, C10H15ClN2O5

Frequencies (harmonic, cm-1): 50, 67, 74, 93, 95, 115, 130, 153, 171, 184, 209, 228, 231, 235, 241, 252, 284, 300, 323, 339, 348, 373, 380, 389, 428, 438, 495, 501, 548, 614, 692, 709, 724, 751, 813, 846, 862, 920, 934, 949, 973, 1006, 1030, 1054, 1074, 1089, 1110, 1125, 1137, 1143, 1180, 1187, 1193, 1220, 1252, 1268, 1285, 1306, 1346, 1379, 1385, 1396, 1415, 1420, 1428, 1449, 1473, 1479, 1488, 1494, 1501, 1507, 1509, 1522, 1530, 1619, 1771, 1840, 2997, 3004, 3020, 3045, 3047, 3054, 3060, 3101, 3102, 3108, 3124, 3130, 3135, 3157, 3164
Zero-point energy: 677.8 kJ/mol
Entropy at 298.15 K (vibrations below 60 cm^-1 counted as 60): 574.0 J/(mol K)
Rotational constants (GHz): 0.476, 0.399, 0.364

33
C[C@@H]1CC[C@@](Cl)(C=O)[C@@](C(=O)[N+](=O)[O-])(N(C)C)O1 C10H15ClN2O5
C 0.2789 0.6726 3.1584
C -0.2175 0.0532 1.8754
C -0.1577 -1.4627 1.8856
C -0.4104 -2.0423 0.5001
C 0.4892 -1.3982 -0.5391
Cl 2.2211 -1.7482 -0.1705
C 0.3673 -2.0661 -1.9121
O -0.3238 -3.0349 -2.0917
C 0.3272 0.1510 -0.4549
C 1.3811 0.8353 -1.3502
O 1.4884 0.7107 -2.5271
N 2.2855 1.8426 -0.6483
O 1.8204 2.9613 -0.5174
O 3.3881 1.4565 -0.3227
N -1.0127 0.5830 -0.8020
C -1.1902 2.0308 -0.6821
C -1.5774 0.1031 -2.0579
O 0.6414 0.5694 0.8391
H 0.2300 1.7583 3.1063
H 1.3120 0.3795 3.3393
H -0.3331 0.3347 3.9935
H -1.2377 0.3793 1.6601
H 0.8245 -1.7753 2.2430
H -0.9015 -1.8431 2.5865
H -1.4413 -1.8599 0.1908
H -0.2498 -3.1180 0.4801
H 1.0037 -1.6432 -2.7006
H -0.7465 2.3869 0.2418
H -0.7374 2.5802 -1.5154
H -2.2581 2.2384 -0.6696
H -0.9749 0.3667 -2.9342
H -1.7348 -0.9706 -2.0344
H -2.5537 0.5691 -2.1701

C[C@@H]1CC[C@@](Cl)(C=O)[C@](C(=O)[N+](=O)[O-])(N(C)C)O1, C10H15ClN2O5

Frequencies (harmonic, cm-1): 36, 66, 73, 84, 91, 116, 128, 162, 177, 188, 218, 227, 233, 240, 244, 252, 276, 277, 308, 329, 339, 350, 376, 385, 420, 460, 487, 502, 571, 579, 620, 670, 765, 771, 820, 849, 881, 911, 938, 952, 976, 1002, 1037, 1044, 1081, 1088, 1123, 1125, 1134, 1142, 1165, 1182, 1185, 1191, 1253, 1278, 1291, 1345, 1358, 1376, 1395, 1403, 1410, 1416, 1429, 1449, 1480, 1481, 1487, 1492, 1494, 1506, 1508, 1516, 1536, 1612, 1782, 1838, 2998, 3000, 3003, 3024, 3048, 3054, 3057, 3079, 3090, 3102, 3112, 3115, 3130, 3142, 3181
Zero-point energy: 676.6 kJ/mol
Entropy at 298.15 K (vibrations below 60 cm^-1 counted as 60): 576.2 J/(mol K)
Rotational constants (GHz): 0.506, 0.404, 0.328

33
C[C@@H]1CC[C@@](Cl)(C=O)[C@](C(=O)[N+](=O)[O-])(N(C)C)O1 C10H15ClN2O5
C -1.0958 -2.8164 1.3701
C -0.0791 -1.7636 1.0087
C 0.5199 -1.0599 2.2087
C 1.4120 0.0889 1.7639
C 0.6795 1.0359 0.7976
Cl -0.6074 1.8801 1.6875
C 1.7180 2.0631 0.3382
O 1.7061 3.2247 0.6433
C -0.0145 0.2172 -0.3544
C 1.0619 -0.4390 -1.2702
O 2.2450 -0.4743 -1.1737
N 0.4349 -1.1441 -2.4691
O -0.0605 -2.2348 -2.2490
O 0.5488 -0.5862 -3.5424
N -0.8647 0.9216 -1.2706
C -2.2788 1.0873 -0.9624
C -0.2838 2.1055 -1.8751
O -0.7809 -0.8121 0.1901
H -1.4974 -3.2747 0.4693
H -0.6304 -3.5881 1.9814
H -1.9121 -2.3675 1.9343
H 0.7167 -2.2196 0.4070
H -0.2882 -0.6869 2.8387
H 1.1028 -1.7727 2.7928
H 1.7508 0.6770 2.6165
H 2.2959 -0.2992 1.2543
H 2.5422 1.6304 -0.2474
H -2.4735 1.9669 -0.3445
H -2.8053 1.2005 -1.9097
H -2.6563 0.2063 -0.4583
H 0.7443 1.9161 -2.1895
H -0.8504 2.3411 -2.7741
H -0.2999 2.9767 -1.2123

C[C@@H]1CC[C@](Cl)(C=O)[C@@](C(=O)[N+](=O)[O-])(N(C)C)O1, C10H15ClN2O5

Frequencies (harmonic, cm-1): 57, 69, 77, 95, 101, 113, 147, 153, 174, 183, 210, 229, 238, 241, 252, 256, 263, 299, 314, 334, 346, 367, 381, 393, 398, 430, 481, 504, 542, 608, 687, 711, 750, 784, 813, 848, 870, 904, 931, 944, 958, 998, 1026, 1028, 1074, 1092, 1100, 1108, 1132, 1140, 1181, 1191, 1194, 1225, 1254, 1278, 1285, 1312, 1347, 1364, 1385, 1397, 1416, 1426, 1438, 1450, 1478, 1481, 1493, 1498, 1499, 1506, 1507, 1515, 1530, 1616, 1785, 1848, 2988, 2992, 3017, 3047, 3060, 3064, 3076, 3100, 3104, 3113, 3130, 3132, 3135, 3155, 3165
Zero-point energy: 677.9 kJ/mol
Entropy at 298.15 K (vibrations below 60 cm^-1 counted as 60): 572.4 J/(mol K)
Rotational constants (GHz): 0.457, 0.410, 0.365

33
C[C@@H]1CC[C@](Cl)(C=O)[C@@](C(=O)[N+](=O)[O-])(N(C)C)O1 C10H15ClN2O5
C 0.4402 -2.3403 -1.9434
C 0.2734 -0.9213 -1.4588
C 1.4755 -0.0460 -1.7663
C 1.4659 1.2623 -0.9708
C 1.1891 0.9786 0.4958
Cl 1.3025 2.4749 1.4872
C 2.3017 0.1362 1.1377
O 3.3761 -0.0216 0.6233
C -0.1540 0.2112 0.6124
C -0.4776 -0.1662 2.0740
O -0.7856 0.5727 2.9485
N -0.4889 -1.6696 2.3665
O 0.5636 -2.1481 2.7461
O -1.5541 -2.2388 2.2311
N -1.2965 0.8616 0.0094
C -2.5064 0.0451 0.1070
C -1.5905 2.2461 0.3641
O 0.0896 -1.0197 -0.0271
H 1.3081 -2.7995 -1.4724
H 0.5850 -2.3464 -3.0229
H -0.4403 -2.9342 -1.7065
H -0.6293 -0.4756 -1.8785
H 1.4874 0.1764 -2.8340
H 2.3849 -0.5985 -1.5337
H 0.7021 1.9410 -1.3472
H 2.4340 1.7530 -1.0467
H 2.0709 -0.2699 2.1347
H -3.2369 0.4393 -0.5960
H -2.2862 -0.9864 -0.1521
H -2.9478 0.0634 1.1108
H -0.7919 2.9095 0.0527
H -2.4922 2.5235 -0.1786
H -1.7718 2.3874 1.4337